**Conformers of CNCC[C@H]1[C@@H](CCc2nnn[nH]2)[C@H](F)[C@H]1Cc1nnns1, computed (isolated molecules, atoms numbered as in the SMILES, hydrogens last, ±0.4 kJ/mol)**

conformer	shape	ΔE (kJ/mol)
1	C1-N2-C3-C4 170°; N2-C3-C4-C5 58°; C3-C4-C5-C6 81°; C5-C6-C7-C8 166°; C6-C7-C8-C9 60°	0.0
2	C1-N2-C3-C4 177°; N2-C3-C4-C5 -63°; C3-C4-C5-C6 101°; C5-C6-C7-C8 169°; C6-C7-C8-C9 -85°	1.8
3	C1-N2-C3-C4 -55°; N2-C3-C4-C5 -56°; C3-C4-C5-C6 178°; C5-C6-C7-C8 166°; C6-C7-C8-C9 60°	5.5
4	C1-N2-C3-C4 167°; N2-C3-C4-C5 65°; C3-C4-C5-C6 90°; C5-C6-C7-C8 -100°; C6-C7-C8-C9 66°	7.8
5	C1-N2-C3-C4 66°; N2-C3-C4-C5 -176°; C3-C4-C5-C6 84°; C5-C6-C7-C8 167°; C6-C7-C8-C9 -176°	13.7